**Torsional energies of O=[N+]([O-])c1cccnc1[N+](=O)[O-] (calculated, gas phase, the rest relaxed at each angle, atoms numbered as in the SMILES, hydrogens last, ±0.1 kcal/mol)**

{"n8_c9_n10_o11_angle_degrees": -150, "relative_energy_kcal_per_mol": 1.1}
{"n8_c9_n10_o11_angle_degrees": -120, "relative_energy_kcal_per_mol": 0.1}
{"n8_c9_n10_o11_angle_degrees": -90, "relative_energy_kcal_per_mol": 0.1}
{"n8_c9_n10_o11_angle_degrees": -60, "relative_energy_kcal_per_mol": 0.1}
{"n8_c9_n10_o11_angle_degrees": -30, "relative_energy_kcal_per_mol": 1.0}
{"n8_c9_n10_o11_angle_degrees": 0, "relative_energy_kcal_per_mol": 2.2}
{"n8_c9_n10_o11_angle_degrees": 30, "relative_energy_kcal_per_mol": 1.0}
{"n8_c9_n10_o11_angle_degrees": 60, "relative_energy_kcal_per_mol": 0.1}
{"n8_c9_n10_o11_angle_degrees": 90, "relative_energy_kcal_per_mol": 0.1}
{"n8_c9_n10_o11_angle_degrees": 120, "relative_energy_kcal_per_mol": 0.1}
{"n8_c9_n10_o11_angle_degrees": 150, "relative_energy_kcal_per_mol": 1.1}
{"n8_c9_n10_o11_angle_degrees": 180, "relative_energy_kcal_per_mol": 2.2}